Tautomers, computed (gas phase, 298.15 K, ±1.5 to 4 kJ/mol)

tautomer A,tautomer B,ΔH (A to B) (kJ/mol),ΔG (A to B) (kJ/mol),B at equilibrium (%)
CS(=O)(=O)c1cccc(S)c1O,CS(=O)(=O)C1=CC=CC(S)C1=O,110.3,107.2,<1
CS(=O)(=O)c1cccc(S)c1O,CS(=O)(=O)C1=CC=CC(=S)C1O,139.7,138.8,<1
CC1CC(=O)N(C(=O)O)C1,CC1C=C(O)N(C(=O)O)C1,92.7,90.2,<1
NC(=O)C1c2c(N)cccc2CC1C=Nc1nnncc1O,NC(=O)C1C(=CNc2n[nH]ncc2=O)Cc2cccc(N)c21,-38.6,-39.9,>99
NC(=O)C1c2c(N)cccc2CC1C=Nc1nnncc1O,NC(O)=C1C(=CN=c2nn[nH]cc2O)Cc2cccc(N)c21,116.2,115.4,<1
NC(=O)C1c2c(N)cccc2CC1C=Nc1nnncc1O,NC(O)=C1c2c(N)cccc2CC1C=Nc1nnncc1O,65.2,67.6,<1
NC(=O)C1c2c(N)cccc2CC1C=Nc1nnncc1O,NC(O)=C1c2c(N)cccc2CC1C=Nc1n[nH]ncc1=O,69.8,70.7,<1
N#CC1CCCC1=O,N#CC1=C(O)CCC1,13.0,13.5,<1
N#CC1CCCC1=O,N#CC1CCC=C1O,42.6,43.0,<1
CC(=O)CB[Si](C)(C)C,CC(O)=CB[Si](C)(C)C,-2.1,-0.9,59
CC(=O)CB[Si](C)(C)C,C=C(O)CB[Si](C)(C)C,49.9,54.5,<1
CC(=O)OCNC(=O)C(N)C(=O)O,CC(=O)OCNC(O)C(=N)C(=O)O,108.0,108.0,<1
CC(=O)OCNC(=O)C(N)C(=O)O,C=C(O)OCNC(O)=C(N)C(=O)O,165.4,167.1,<1
CC(=O)OCNC(=O)C(N)C(=O)O,C=C(O)OCNC(=O)C(N)C(=O)O,122.0,123.5,<1
CC(=O)OCNC(=O)C(N)C(=O)O,C=C(O)OCNC(=O)C(=N)C(O)O,216.4,215.1,<1
O=Cc1ccc(C2CC2)[nH]1,O=CC1C=CC(C2CC2)=N1,85.1,83.0,<1
O=Cc1ccc(C2CC2)[nH]1,OC=C1C=CC(C2CC2)=N1,54.3,55.3,<1
O=Cc1ccc(C2CC2)[nH]1,O=CC1C=CC(=C2CC2)N1,159.8,157.4,<1
O=Cc1ccc(C2CC2)[nH]1,OC=c1ccc(=C2CC2)[nH]1,156.0,148.4,<1